**Calculated vibrations (isolated molecules, harmonic)**

CC(=O)N[C@H]1NC[C@@H](/C=C/c2nonc2C(F)(F)F)CO1, C11H13F3N4O3

Harmonic vibrations (cm^-1): 9, 21, 31, 41, 58, 68, 83, 88, 106, 125, 160, 186, 222, 232, 273, 301, 328, 340, 358, 382, 392, 404, 427, 458, 490, 522, 540, 583, 585, 596, 631, 640, 672, 751, 757, 766, 776, 867, 886, 894, 929, 934, 944, 966, 979, 1001, 1015, 1027, 1040, 1051, 1063, 1118, 1120, 1129, 1148, 1188, 1194, 1215, 1233, 1242, 1259, 1287, 1293, 1315, 1334, 1345, 1351, 1382, 1400, 1405, 1412, 1418, 1446, 1477, 1482, 1497, 1504, 1514, 1523, 1552, 1598, 1717, 1736, 2950, 2957, 3000, 3058, 3060, 3100, 3122, 3143, 3155, 3171, 3224, 3516, 3650
Zero-point energy: 6.939 eV
Entropy at 298.15 K (vibrations below 60 cm^-1 counted as 60): 609.0 J/(mol K)
Rotational constants (GHz): 0.554, 0.158, 0.134

CO[C@H]1NCC[C@H]([C@H](N(C)C(F)(F)C(C)(C)C)[N+](=O)[O-])S1, C12H23F2N3O3S

Harmonic vibrations (cm^-1): 26, 42, 48, 48, 60, 82, 107, 118, 134, 148, 164, 182, 205, 216, 222, 231, 244, 253, 284, 284, 294, 305, 309, 337, 340, 348, 374, 376, 394, 403, 437, 447, 461, 488, 529, 566, 576, 610, 638, 642, 690, 722, 768, 780, 835, 851, 885, 907, 951, 959, 962, 968, 971, 995, 1014, 1039, 1050, 1076, 1105, 1116, 1119, 1130, 1139, 1151, 1166, 1185, 1192, 1208, 1223, 1238, 1266, 1272, 1273, 1291, 1307, 1327, 1331, 1342, 1355, 1360, 1393, 1400, 1401, 1404, 1424, 1428, 1434, 1472, 1474, 1477, 1489, 1496, 1500, 1502, 1503, 1506, 1514, 1515, 1516, 1521, 1524, 1540, 1613, 3006, 3008, 3026, 3036, 3039, 3045, 3046, 3062, 3068, 3076, 3098, 3103, 3114, 3116, 3121, 3122, 3125, 3135, 3142, 3143, 3149, 3161, 3528
Zero-point energy: 9.981 eV
Entropy at 298.15 K (vibrations below 60 cm^-1 counted as 60): 654.8 J/(mol K)
Rotational constants (GHz): 0.448, 0.203, 0.173

CO[C@H]1NCC[C@@H]([C@@H](N(C)C(F)(F)C(C)(C)C)[N+](=O)[O-])S1, C12H23F2N3O3S

Harmonic vibrations (cm^-1): 23, 45, 48, 66, 76, 84, 105, 130, 133, 149, 162, 188, 224, 224, 229, 239, 252, 269, 289, 293, 302, 318, 324, 333, 352, 358, 361, 386, 389, 414, 436, 442, 461, 477, 557, 562, 569, 586, 623, 663, 700, 728, 764, 773, 799, 851, 870, 881, 928, 952, 958, 964, 970, 999, 1012, 1036, 1045, 1058, 1093, 1110, 1115, 1124, 1143, 1150, 1158, 1187, 1188, 1215, 1229, 1243, 1260, 1268, 1272, 1303, 1308, 1321, 1322, 1349, 1361, 1373, 1395, 1401, 1404, 1404, 1409, 1433, 1441, 1473, 1476, 1488, 1491, 1495, 1496, 1502, 1504, 1510, 1512, 1517, 1519, 1520, 1536, 1540, 1602, 3014, 3026, 3038, 3039, 3042, 3045, 3048, 3071, 3086, 3090, 3090, 3111, 3114, 3119, 3120, 3124, 3127, 3136, 3138, 3164, 3187, 3190, 3541
Zero-point energy: 9.996 eV
Entropy at 298.15 K (vibrations below 60 cm^-1 counted as 60): 646.6 J/(mol K)
Rotational constants (GHz): 0.454, 0.240, 0.203

CN(C)/C=C/[C@H]1C[C@@H]1CCO, C9H17NO

Harmonic vibrations (cm^-1): 39, 55, 79, 114, 132, 172, 199, 236, 252, 275, 282, 336, 369, 379, 421, 448, 492, 514, 608, 793, 805, 828, 863, 876, 914, 944, 970, 989, 1034, 1051, 1084, 1099, 1105, 1122, 1125, 1128, 1146, 1172, 1176, 1227, 1236, 1243, 1264, 1326, 1337, 1369, 1375, 1381, 1384, 1431, 1447, 1449, 1473, 1480, 1492, 1498, 1505, 1515, 1520, 1528, 1704, 2970, 2977, 2993, 3026, 3074, 3083, 3086, 3100, 3122, 3129, 3133, 3136, 3144, 3152, 3173, 3230, 3816
Zero-point energy: 6.829 eV
Entropy at 298.15 K (vibrations below 60 cm^-1 counted as 60): 466.1 J/(mol K)
Rotational constants (GHz): 1.726, 0.536, 0.467

CN(C)/C=C\[C@H]1C[C@@H]1CCO, C9H17NO

Harmonic vibrations (cm^-1): 26, 45, 91, 109, 159, 187, 202, 244, 258, 297, 320, 362, 379, 398, 426, 516, 557, 692, 767, 776, 800, 817, 861, 880, 915, 952, 974, 998, 1018, 1048, 1055, 1062, 1095, 1110, 1118, 1122, 1142, 1173, 1200, 1222, 1229, 1247, 1256, 1276, 1319, 1330, 1362, 1408, 1413, 1439, 1449, 1472, 1474, 1489, 1499, 1504, 1504, 1508, 1513, 1518, 1709, 2971, 2973, 2975, 3020, 3069, 3072, 3083, 3085, 3089, 3132, 3133, 3136, 3138, 3150, 3157, 3225, 3501
Zero-point energy: 6.832 eV
Entropy at 298.15 K (vibrations below 60 cm^-1 counted as 60): 454.2 J/(mol K)
Rotational constants (GHz): 1.371, 0.911, 0.648

N#CCC1=NOCC1, C5H6N2O

Harmonic vibrations (cm^-1): 62, 95, 142, 298, 313, 358, 448, 514, 656, 761, 854, 889, 904, 932, 972, 978, 1027, 1086, 1200, 1216, 1244, 1271, 1329, 1375, 1386, 1463, 1490, 1524, 1674, 2302, 3049, 3056, 3059, 3119, 3128, 3148
Zero-point energy: 2.934 eV
Entropy at 298.15 K (vibrations below 60 cm^-1 counted as 60): 360.0 J/(mol K)
Rotational constants (GHz): 5.185, 1.278, 1.134